Tautomeric equilibria, computed (gas phase, 298.15 K, ±1.4 to 3 kJ/mol)

| tautomer A | tautomer B | ΔH (A to B) (kJ/mol) | ΔG (A to B) (kJ/mol) |
| --- | --- | --- | --- |
| C=C(O)COC(O)=NCCl | CC(=O)COC(=O)NCCl | -122.3 | -126.3 |
| CC(=O)COC(O)=NCCl | CC(=O)COC(=O)NCCl | -79.6 | -81.4 |
| C=C(O)COC(=O)NCCl | CC(=O)COC(=O)NCCl | -38.7 | -43.3 |
| CC(O)=COC(=O)NCCl | CC(=O)COC(=O)NCCl | -39.2 | -40.2 |
| C=C(O)Oc1cocc1C1CC1 | CC(=O)Oc1cocc1C1CC1 | -106.3 | -108.1 |
| C=C1N=CC(C)=CN1 | Cc1cnc(C)nc1 | -104.9 | -108.1 |
| CC=NC(S)=NP(C)C | C=CNC(=S)NP(C)C | -46.9 | -44.5 |
| CC=NC(=S)NP(C)C | C=CNC(=S)NP(C)C | -7.0 | -5.8 |
| C=CN=C(S)NP(C)C | C=CNC(=S)NP(C)C | -49.7 | -48.3 |
| C=CNC(S)=NP(C)C | C=CNC(=S)NP(C)C | -41.9 | -40.1 |
| O=C1N=C(O)C(Oc2ccccc2)C1CCO | O=C1NC(=O)C(Oc2ccccc2)C1CCO | -74.2 | -74.3 |
| OCCC1=C(O)N=C(O)C1Oc1ccccc1 | O=C1NC(=O)C(Oc2ccccc2)C1CCO | -138.7 | -137.8 |
| OCCC1C(O)=NC(O)=C1Oc1ccccc1 | O=C1NC(=O)C(Oc2ccccc2)C1CCO | -137.4 | -136.0 |
| OCCc1c(O)[nH]c(O)c1Oc1ccccc1 | O=C1NC(=O)C(Oc2ccccc2)C1CCO | -129.7 | -124.9 |
| N=C=NC=[N+]([O-])O | N=C=NC[N+](=O)[O-] | -36.5 | -37.5 |
| OC(O)=CC#CCF | O=C(O)CC#CCF | -67.2 | -67.7 |
| OCCCC(=NO)C(F)(F)F | O=NC(CCCO)C(F)(F)F | 63.0 | 62.3 |
| C=CCCCCC=[N+]([O-])O | C=CCCCCC[N+](=O)[O-] | -48.0 | -50.1 |
| C=CN(C)COC(=C)O | C=CN(C)COC(C)=O | -109.5 | -111.0 |
| O=C(CCc1ccccc1)OC(O)=C[SiH3] | O=C(C[SiH3])OC(=O)CCc1ccccc1 | -70.0 | -68.2 |
| O=C(C[SiH3])OC(O)=CCc1ccccc1 | O=C(C[SiH3])OC(=O)CCc1ccccc1 | -71.4 | -73.4 |
| OC(=C[SiH3])OC(O)=CCc1ccccc1 | O=C(C[SiH3])OC(=O)CCc1ccccc1 | -173.0 | -166.7 |
| CC=C(O)c1cccc(C(N)=O)c1 | CCC(=O)c1cccc(C(N)=O)c1 | -47.3 | -45.4 |
| CCC(=O)c1cccc(C(=N)O)c1 | CCC(=O)c1cccc(C(N)=O)c1 | -49.2 | -50.4 |
| CC=C(O)c1cccc(C(=N)O)c1 | CCC(=O)c1cccc(C(N)=O)c1 | -95.5 | -94.7 |